Relaxed molecules: calculated positions (Å); atoms in the order of the SMILES, hydrogens last

## CC(C)[C@@H]1O[C@@H]1C(F)F

atom  x (Å)   y (Å)   z (Å)
C1    0.536   -0.237  1.762
C2    0.337   0.571   0.484
C3    1.306   1.744   0.402
C4    0.533   -0.322  -0.709
O5    0.045   0.134   -1.977
C6    -0.532  -1.040  -1.409
C7    -1.967  -0.914  -1.006
F8    -2.762  -1.256  -2.048
F9    -2.232  -1.790  0.001
H10   1.542   -0.659  1.794
H11   0.415   0.400   2.638
H12   -0.179  -1.055  1.830
H13   -0.681  0.965   0.465
H14   2.338   1.387   0.423
H15   1.168   2.418   1.246
H16   1.160   2.306   -0.518
H17   1.523   -0.769  -0.772
H18   -0.307  -1.968  -1.924
H19   -2.240  0.088   -0.684

## CN(C)c1cccc([N+](=O)[O-])c1

atom  x (Å)   y (Å)   z (Å)
C1    2.772   -0.034  0.097
N2    1.484   0.118   0.742
C3    1.351   -0.461  2.063
C4    0.360   0.161   -0.062
C5    0.453   0.397   -1.446
C6    -0.684  0.485   -2.236
C7    -1.954  0.333   -1.698
C8    -2.028  0.083   -0.338
N9    -3.354  -0.096  0.274
O10   -3.404  -0.334  1.473
O11   -4.331  0.006   -0.453
C12   -0.921  -0.013  0.485
H13   3.541   -0.064  0.862
H14   2.839   -0.948  -0.503
H15   2.982   0.818   -0.547
H16   1.009   -1.501  2.034
H17   2.318   -0.425  2.555
H18   0.652   0.115   2.667
H19   1.418   0.517   -1.912
H20   -0.573  0.670   -3.296
H21   -2.851  0.394   -2.291
H22   -1.080  -0.218  1.530

## C1=CC[C@@H](C2CCC2)CC1

atom  x (Å)   y (Å)   z (Å)
C1    0.610   0.218   3.044
C2    1.594   -0.202  2.245
C3    1.409   -0.470  0.779
C4    0.101   0.109   0.245
C5    -0.186  -0.385  -1.154
C6    -1.329  0.271   -1.964
C7    -0.451  0.138   -3.227
C8    0.778   0.006   -2.300
C9    -1.036  -0.212  1.209
C10   -0.798  0.432   2.570
H11   0.824   0.417   4.087
H12   2.583   -0.355  2.661
H13   2.253   -0.059  0.221
H14   1.426   -1.551  0.599
H15   0.207   1.201   0.202
H16   -0.321  -1.471  -1.141
H17   -1.447  1.317   -1.675
H18   -2.306  -0.209  -1.965
H19   -0.651  -0.797  -3.748
H20   -0.461  0.955   -3.944
H21   1.562   -0.695  -2.579
H22   1.225   0.981   -2.101
H23   -1.098  -1.299  1.325
H24   -1.989  0.120   0.792
H25   -1.002  1.506   2.514
H26   -1.497  0.032   3.307

## O[C@@H](C[C@H]1CO1)C(F)(F)F

atom  x (Å)   y (Å)   z (Å)
O1    0.238   1.633   -1.088
C2    -0.566  0.565   -0.646
C3    0.056   0.004   0.617
C4    1.391   -0.608  0.312
C5    1.816   -1.852  0.944
O6    1.335   -1.846  -0.404
C7    -1.983  1.054   -0.401
F8    -2.794  0.039   -0.092
F9    -2.472  1.637   -1.507
F10   -2.055  1.948   0.583
H11   -0.073  1.919   -1.949
H12   -0.639  -0.225  -1.400
H13   -0.603  -0.755  1.038
H14   0.169   0.811   1.342
H15   2.152   0.071   -0.052
H16   2.872   -2.067  1.048
H17   1.158   -2.331  1.658

## C[C@@H](CS)OC(=O)C[C@@H]1CO1

atom  x (Å)   y (Å)   z (Å)
C1    2.515   1.869   -0.001
C2    1.514   0.943   0.644
C3    0.642   1.621   1.690
S4    1.551   2.048   3.196
O5    0.654   0.471   -0.421
C6    0.019   -0.689  -0.191
O7    0.126   -1.330  0.824
C8    -0.814  -1.099  -1.379
C9    -1.920  -2.027  -0.980
C10   -3.172  -2.060  -1.730
O11   -3.090  -1.392  -0.467
H12   3.118   1.331   -0.729
H13   2.000   2.684   -0.509
H14   3.170   2.286   0.760
H15   2.002   0.076   1.089
H16   -0.198  0.984   1.950
H17   0.255   2.561   1.297
H18   1.672   0.795   3.649
H19   -0.144  -1.590  -2.090
H20   -1.215  -0.211  -1.865
H21   -1.620  -2.908  -0.426
H22   -3.771  -2.960  -1.731
H23   -3.294  -1.404  -2.583

## FC(F)(F)OC[SiH2]Br

atom  x (Å)   y (Å)   z (Å)
F1    -0.709  -1.971  -2.223
C2    -0.562  -1.684  -0.943
F3    0.324   -2.535  -0.419
F4    -1.724  -1.909  -0.322
O5    -0.167  -0.407  -0.842
C6    0.036   0.060   0.507
Si7   0.591   1.848   0.367
Br8   0.895   2.558   2.432
H9    0.796   -0.544  1.004
H10   -0.893  -0.015  1.073
H11   1.862   1.937   -0.362
H12   -0.450  2.663   -0.272

## C=CCN/C=C\C#N

atom  x (Å)   y (Å)   z (Å)
C1    1.768   0.634   0.947
C2    1.158   -0.331  1.633
C3    -0.197  -0.893  1.306
N4    -0.864  -0.264  0.189
C5    -0.561  -0.601  -1.089
C6    -0.832  0.145   -2.185
C7    -1.420  1.427   -2.029
N8    -1.891  2.465   -1.812
H9    1.312   1.088   0.078
H10   2.743   0.991   1.242
H11   1.645   -0.767  2.498
H12   -0.844  -0.817  2.181
H13   -0.109  -1.959  1.087
H14   -1.208  0.673   0.335
H15   -0.087  -1.566  -1.205
H16   -0.614  -0.223  -3.172

## CCOC(=N)Cc1ccncc1

atom  x (Å)   y (Å)   z (Å)
C1    -4.198  -0.347  1.176
C2    -2.782  -0.864  1.168
O3    -1.996  0.080   0.425
C4    -0.692  -0.216  0.298
N5    -0.193  -1.263  0.808
C6    -0.011  0.866   -0.511
C7    1.454   0.629   -0.713
C8    1.931   -0.051  -1.828
C9    3.297   -0.271  -1.958
N10   4.203   0.134   -1.064
C11   3.739   0.784   0.007
C12   2.393   1.051   0.225
H13   -4.837  -1.035  1.727
H14   -4.581  -0.256  0.162
H15   -4.248  0.629   1.655
H16   -2.701  -1.840  0.691
H17   -2.368  -0.952  2.171
H18   0.801   -1.311  0.606
H19   -0.181  1.815   0.000
H20   -0.526  0.931   -1.470
H21   1.250   -0.406  -2.590
H22   3.685   -0.797  -2.821
H23   4.482   1.108   0.723
H24   2.083   1.583   1.115